Enthalpies of isomers of C5H10O3 (computed, gas phase, 298.15 K, ±1.5 kJ/mol):

isomer                  enthalpy above the lowest of these (kJ/mol)
COOCCC(C)=O             366.9
COCCO/C=C\O             239.4
CO/C=C/[C@@H](O)OC      216.8
OC[C@@H](O)C[C@@H]1CO1  209.9
CC[C@@H](O)C(=O)OC      57.8
CC(C)COC(=O)O           0.0